# Heats of reaction (computed, gas phase, 298.15 K, machine-learned potential, ±3 kJ/mol)

{"reaction": "NS(=O)(=O)C1CNOC1 + chlorine, ClCl → NS(=O)(=O)C1CONC1Cl + hydrogen chloride, Cl", "type": "chlorination of a saturated carbon", "delta_h_kj_per_mol": -126.3, "delta_g_kj_per_mol": -122.3}
{"reaction": "NS(=O)(=O)C1CNOC1 + chlorine, ClCl → NS(=O)(=O)C1(Cl)CNOC1 + hydrogen chloride, Cl", "type": "chlorination of a saturated carbon", "delta_h_kj_per_mol": -108.7, "delta_g_kj_per_mol": -105.7}
{"reaction": "NC(F)C(=O)OCCl + chlorine, ClCl → NC(F)(Cl)C(=O)OCCl + hydrogen chloride, Cl", "type": "chlorination of a saturated carbon", "delta_h_kj_per_mol": -117.6, "delta_g_kj_per_mol": -113.9}
{"reaction": "NC(F)C(=O)OCCl + chlorine, ClCl → NC(F)C(=O)OC(Cl)Cl + hydrogen chloride, Cl", "type": "chlorination of a saturated carbon", "delta_h_kj_per_mol": -103.9, "delta_g_kj_per_mol": -101.5}
{"reaction": "NC(F)C(=O)OCCl + water, O → NC(F)C(=O)OCO + hydrogen chloride, Cl", "type": "exchange of chlorine for hydroxyl", "delta_h_kj_per_mol": -13.5, "delta_g_kj_per_mol": -9.3}
{"reaction": "NC(F)C(=O)OCCl + water, O → NC(F)C(=O)O + OCCl", "type": "hydrolysis of the C(=O)-O bond", "delta_h_kj_per_mol": 1.1, "delta_g_kj_per_mol": -5.0}
{"reaction": "NC(F)C(=O)OCCl + methane, C → CC(N)F + O=COCCl", "type": "exchange of groups with methane", "delta_h_kj_per_mol": 15.0, "delta_g_kj_per_mol": 5.9}
{"reaction": "NC(F)C(=O)OCCl + methane, C → CC(=O)OCCl + NCF", "type": "exchange of groups with methane", "delta_h_kj_per_mol": 4.0, "delta_g_kj_per_mol": -8.6}
{"reaction": "C#CC1CCC=CC1S + hydrogen, [H][H] → C=CC1CCC=CC1S", "type": "hydrogenation of the C#C bond to C=C", "delta_h_kj_per_mol": -168.5, "delta_g_kj_per_mol": -132.5}
{"reaction": "C#CC1CCC=CC1S + chlorine, ClCl → C#CC1C(S)C=CCC1Cl + hydrogen chloride, Cl", "type": "chlorination of a saturated carbon", "delta_h_kj_per_mol": -125.3, "delta_g_kj_per_mol": -122.1}
{"reaction": "C#CC1CCC=CC1S + bromine, BrBr → C#CC1CCC(Br)C(Br)C1S", "type": "addition of bromine to the C=C bond", "delta_h_kj_per_mol": -114.2, "delta_g_kj_per_mol": -65.2}
{"reaction": "C#CC1CCC=CC1S + hydrogen bromide, Br → C#CC1CCCC(Br)C1S", "type": "addition of hydrogen bromide to the C=C bond", "delta_h_kj_per_mol": -70.2, "delta_g_kj_per_mol": -23.8}
{"reaction": "C#CC1CCC=CC1S + methane, C → acetylene, C#C + CC1CCC=CC1S", "type": "exchange of groups with methane", "delta_h_kj_per_mol": 26.2, "delta_g_kj_per_mol": 25.7}
{"reaction": "C#CC1CCC=CC1S + chlorine, ClCl → C#CC1(Cl)CCC=CC1S + hydrogen chloride, Cl", "type": "chlorination of a saturated carbon", "delta_h_kj_per_mol": -119.5, "delta_g_kj_per_mol": -115.7}
{"reaction": "C#CC1CCC=CC1S + hydrogen, [H][H] → C#CC1CCCCC1S", "type": "hydrogenation of the C=C bond", "delta_h_kj_per_mol": -121.9, "delta_g_kj_per_mol": -84.6}
{"reaction": "C#CC1CCC=CC1S + hydrogen bromide, Br → C#CC1CCC(Br)CC1S", "type": "addition of hydrogen bromide to the C=C bond", "delta_h_kj_per_mol": -79.1, "delta_g_kj_per_mol": -32.0}
{"reaction": "CCC(O)C(=O)OCO → CCC(=O)C(=O)OCO + hydrogen, [H][H]", "type": "loss of hydrogen from the alcohol", "delta_h_kj_per_mol": 91.9, "delta_g_kj_per_mol": 53.4}
{"reaction": "CCC(O)C(=O)OCO + chlorine, ClCl → CCC(O)C(=O)OC(O)Cl + hydrogen chloride, Cl", "type": "chlorination of a saturated carbon", "delta_h_kj_per_mol": -123.6, "delta_g_kj_per_mol": -119.8}
{"reaction": "CCC(O)C(=O)OCO + water, O → CCC(O)C(=O)O + OCO", "type": "hydrolysis of the C(=O)-O bond", "delta_h_kj_per_mol": 15.3, "delta_g_kj_per_mol": 9.8}
{"reaction": "CCC(O)C(=O)OCO → CCC(O)C(=O)OC=O + hydrogen, [H][H]", "type": "loss of hydrogen from the alcohol", "delta_h_kj_per_mol": 65.7, "delta_g_kj_per_mol": 25.4}
{"reaction": "CCC(O)C(=O)OCO + chlorine, ClCl → CCC(O)(Cl)C(=O)OCO + hydrogen chloride, Cl", "type": "chlorination of a saturated carbon", "delta_h_kj_per_mol": -133.8, "delta_g_kj_per_mol": -130.1}
{"reaction": "CCC(O)C(=O)OCO + methane, C → CC(=O)OCO + 1-propanol, CCCO", "type": "exchange of groups with methane", "delta_h_kj_per_mol": 25.6, "delta_g_kj_per_mol": 12.6}
{"reaction": "CCC(O)C(=O)OCO → CC=CC(=O)OCO + water, O", "type": "loss of water", "delta_h_kj_per_mol": 34.4, "delta_g_kj_per_mol": -13.6}